**Enthalpies of isomers of C11H11NS (calculated, isolated molecules, 298.15 K, ±2 kJ/mol)**

| isomer | ΔH relative to the lowest isomer listed (kJ/mol) |
| --- | --- |
| Cc1ccc(CC(=S)CC#N)cc1 | 1.9 |
| CCC(=S)Cc1ccc(C#N)cc1 | 0.0 |